# Computed bond strengths of O=C(Nc1cnccn1)c1ccc2ccncc2c1 (isolated molecules, 298.15 K, ±0.7 kcal/mol)

bond: radicals formed | bond dissociation enthalpy (kcal/mol)
C-N: O=[C]c1ccc2ccncc2c1 + [NH]c1cnccn1 | 86.3
C-C: O=[C]Nc1cnccn1 + [c]1ccc2ccncc2c1 | 102.1
N-H: O=C([N]c1cnccn1)c1ccc2ccncc2c1 + hydrogen atom, [H] | 102.4
C-H: O=C(Nc1cnccn1)c1ccc2ccn[c]c2c1 + hydrogen atom, [H] | 106.1
C-H: O=C(Nc1cnc[c]n1)c1ccc2ccncc2c1 + hydrogen atom, [H] | 108.1
C-N: [NH]C(=O)c1ccc2ccncc2c1 + [c]1cnccn1 | 108.5
C-H: O=C(Nc1[c]nccn1)c1ccc2ccncc2c1 + hydrogen atom, [H] | 108.7
C-H: O=C(Nc1cn[c]cn1)c1ccc2ccncc2c1 + hydrogen atom, [H] | 108.8
C-H: O=C(Nc1cnccn1)c1ccc2c[c]ncc2c1 + hydrogen atom, [H] | 109.0
C-H: O=C(Nc1cnccn1)c1[c]cc2ccncc2c1 + hydrogen atom, [H] | 110.9
C-H: O=C(Nc1cnccn1)c1[c]c2cnccc2cc1 + hydrogen atom, [H] | 111.4
C-H: O=C(Nc1cnccn1)c1c[c]c2ccncc2c1 + hydrogen atom, [H] | 113.7
C-H: O=C(Nc1cnccn1)c1ccc2[c]cncc2c1 + hydrogen atom, [H] | 113.8